## Electron affinities of radicals, computed (gas phase, 298.15 K, ±2 kJ/mol)

radical,anion,electron affinity (kJ/mol)
[CH2]S(=O)(=O)c1c[nH]nn1,[CH2-]S(=O)(=O)c1c[nH]nn1,244.0
CS(=O)(=O)C1=C[N]N=N1,CS(=O)(=O)c1c[n-]nn1,418.5